**Acidities of CC(=O)NC1CCCCC1C(F)(F)F, computed (gas phase, 298.15 K, ±0.03 eV)**

ion formed: atom | deprotonation enthalpy (eV)
- CC(=O)[N-]C1CCCCC1C(F)(F)F: N | 15.260
- [CH2-]C(=O)NC1CCCCC1C(F)(F)F: C | 16.168